# Calculated bond strengths (gas phase, 298.15 K, ±0.03 eV)

## COC(=O)c1cnccc1Cc1ccccc1

bond  radicals formed                     bond dissociation enthalpy (eV)
C-O   [CH3] + [O]C(=O)c1cnccc1Cc1ccccc1   3.799
C-O   C[O] + O=[C]c1cnccc1Cc1ccccc1       4.309
C-C   CO[C]=O + [c]1cnccc1Cc1ccccc1       4.616
C-C   COC(=O)c1[c]ccnc1 + [CH2]c1ccccc1   3.940
C-C   [CH2]c1ccncc1C(=O)OC + [c]1ccccc1   3.989
C-H   [CH2]OC(=O)c1cnccc1Cc1ccccc1 + [H]  4.316
C-H   COC(=O)c1[c]nccc1Cc1ccccc1 + [H]    4.679
C-H   COC(=O)c1cn[c]cc1Cc1ccccc1 + [H]    4.660
C-H   COC(=O)c1cnc[c]c1Cc1ccccc1 + [H]    4.914
C-H   COC(=O)c1cnccc1[CH]c1ccccc1 + [H]   3.668
C-H   COC(=O)c1cnccc1Cc1[c]cccc1 + [H]    4.880
C-H   COC(=O)c1cnccc1Cc1c[c]ccc1 + [H]    4.878
C-H   COC(=O)c1cnccc1Cc1cc[c]cc1 + [H]    4.895

## COC(=O)c1cnccc1Cl

bond  radicals formed              bond dissociation enthalpy (eV)
C-O   [CH3] + [O]C(=O)c1cnccc1Cl   3.776
C-O   C[O] + O=[C]c1cnccc1Cl       4.265
C-C   CO[C]=O + Clc1[c]cncc1       4.534
C-Cl  COC(=O)c1[c]ccnc1 + [Cl]     4.013
C-H   [CH2]OC(=O)c1cnccc1Cl + [H]  4.315
C-H   COC(=O)c1[c]nccc1Cl + [H]    4.689
C-H   COC(=O)c1cn[c]cc1Cl + [H]    4.683
C-H   COC(=O)c1cnc[c]c1Cl + [H]    4.993